**Calculated conformers (gas phase, atoms numbered as in the SMILES, hydrogens last, ±0.004 eV)**

CC(=O)OCOc1cccc(-c2ccccc2)c1

conformer: shape | relative energy (eV)
- 1: C1-C2-O4-C5 -175°; C2-O4-C5-O6 83°; O4-C5-O6-C7 76°; C5-O6-C7-C8 165°; C10-C11-C12-C13 37° | 0.000
- 2: C1-C2-O4-C5 -176°; C2-O4-C5-O6 82°; O4-C5-O6-C7 74°; C5-O6-C7-C8 -11°; C10-C11-C12-C13 -142° | 0.003
- 3: C1-C2-O4-C5 176°; C2-O4-C5-O6 -130°; O4-C5-O6-C7 77°; C5-O6-C7-C8 179°; C10-C11-C12-C13 36° | 0.010
- 4: C1-C2-O4-C5 179°; C2-O4-C5-O6 -178°; O4-C5-O6-C7 77°; C5-O6-C7-C8 173°; C10-C11-C12-C13 38° | 0.036
- 5: C1-C2-O4-C5 179°; C2-O4-C5-O6 -177°; O4-C5-O6-C7 -77°; C5-O6-C7-C8 9°; C10-C11-C12-C13 39° | 0.049

CC(=O)OCOc1cccc(C(=O)O)c1

- 1: C1-C2-O4-C5 -176°; C2-O4-C5-O6 83°; O4-C5-O6-C7 73°; C5-O6-C7-C8 171°; C10-C11-C12-O13 -180° | 0.000
- 2: C1-C2-O4-C5 -176°; C2-O4-C5-O6 83°; O4-C5-O6-C7 73°; C5-O6-C7-C8 170°; C10-C11-C12-O13 0° | 0.012
- 3: C1-C2-O4-C5 -176°; C2-O4-C5-O6 82°; O4-C5-O6-C7 72°; C5-O6-C7-C8 -9°; C10-C11-C12-O13 1° | 0.026
- 4: C1-C2-O4-C5 -176°; C2-O4-C5-O6 83°; O4-C5-O6-C7 73°; C5-O6-C7-C8 -11°; C10-C11-C12-O13 -180° | 0.031
- 5: C1-C2-O4-C5 179°; C2-O4-C5-O6 178°; O4-C5-O6-C7 76°; C5-O6-C7-C8 171°; C10-C11-C12-O13 179° | 0.038